# Calculated conformers (gas phase, atoms numbered as in the SMILES, hydrogens last, ±0.004 eV)

## NC(=O)c1cccc(OCCO)c1

conformer,shape,energy above the lowest (eV)
1,H14-N1-C2-O3 160°; N1-C2-C4-C5 -19°; C7-C8-O9-C10 -179°; C8-O9-C10-C11 178°; O9-C10-C11-O12 -63°,0.000
2,H14-N1-C2-O3 -9°; N1-C2-C4-C5 19°; C7-C8-O9-C10 -2°; C8-O9-C10-C11 -177°; O9-C10-C11-O12 63°,0.031
3,H14-N1-C2-O3 9°; N1-C2-C4-C5 160°; C7-C8-O9-C10 -1°; C8-O9-C10-C11 -177°; O9-C10-C11-O12 63°,0.035
4,H14-N1-C2-O3 157°; N1-C2-C4-C5 158°; C7-C8-O9-C10 -179°; C8-O9-C10-C11 -179°; O9-C10-C11-O12 63°,0.045
5,H14-N1-C2-O3 -9°; N1-C2-C4-C5 17°; C7-C8-O9-C10 178°; C8-O9-C10-C11 84°; O9-C10-C11-O12 60°,0.058

## CC(=O)c1c(O)cc([Si](C)(C)C)c(C(F)(F)F)c1Cc1ccc[nH]1

conformer,shape,energy above the lowest (eV)
1,C1-C2-C4-C5 145°; C4-C5-O6-H28 10°; C7-C8-Si9-C10 113°; C8-C13-C14-F15 -2°; C13-C18-C19-C20 108°; hydrogen bond O6-H···O3 1.68 Å,0.000
2,C1-C2-C4-C5 129°; C4-C5-O6-H28 13°; C7-C8-Si9-C10 8°; C8-C13-C14-F15 -138°; C13-C18-C19-C20 139°; hydrogen bond O6-H···O3 1.80 Å,0.016
3,C1-C2-C4-C5 -150°; C4-C5-O6-H28 -8°; C7-C8-Si9-C10 107°; C8-C13-C14-F15 15°; C13-C18-C19-C20 -123°; hydrogen bond O6-H···O3 1.66 Å,0.025
4,C1-C2-C4-C5 -152°; C4-C5-O6-H28 -9°; C7-C8-Si9-C10 -6°; C8-C13-C14-F15 20°; C13-C18-C19-C20 94°; hydrogen bond O6-H···O3 1.64 Å,0.036
5,C1-C2-C4-C5 -74°; C4-C5-O6-H28 -19°; C7-C8-Si9-C10 -6°; C8-C13-C14-F15 128°; C13-C18-C19-C20 113°,0.092